## Enthalpies of isomers (computed, gas phase, 298.15 K)

### C6H8F3NO (±0.2 kcal/mol)

isomer: relative enthalpy (kcal/mol)
CC[C@@H]1NC(=O)[C@H]1C(F)(F)F: 0.0
CC[C@@H]1NC(=O)[C@@H]1C(F)(F)F: 1.8

### C15H15N5 (±0.9 kcal/mol)

CC(C)c1nnc2ccccc2c1Cc1ncncn1: 0.0
CC(C)c1cccc(/C=N/c2ccc3n[nH]nc3n2)c1: 5.9
NC[C@@H](Nc1cccnc1)c1cnnc2ccccc12: 13.5
N#C[C@@H]1CCCC[C@@H]1/N=C/c1cccc2nnncc12: 31.7

### C11H8N2O (±0.6 kcal/mol)

CC(=O)c1cc2cccc(C#N)c2[nH]1: 0.0
CC(=O)c1cccc2cc(C#N)[nH]c12: 0.8
O=Cc1nccc(-c2ccccc2)n1: 14.6
N#Cc1ccc(-c2ccc(N)o2)cc1: 18.3
N#Cc1ccc(-c2ccc(N)cc2)o1: 20.3
C#Cc1cc2cccc(C(N)=O)c2[nH]1: 20.5
N#CCc1ccc(-c2ccncc2)o1: 26.3
C#CCc1ccnc(-c2ccco2)n1: 61.1

### C6H8BrF3O (±0.2 kcal/mol)

FC(F)(F)CC[C@@H](Br)[C@@H]1CO1: 0.0
FC(F)(F)CC[C@@H](Br)[C@H]1CO1: 1.0